Calculated forces (eV/Å, ±0.009) and positions (Å), a distorted molecule. Atoms in the order of the SMILES, hydrogens last

C=C=CCc1ccccc1

Energy above the relaxed shape: 0.360 eV

Forces:
C1 0.546 0.478 0.337
C2 -1.873 -0.515 -0.991
C3 3.010 0.751 1.468
C4 -0.131 -0.830 -1.171
C5 0.209 1.078 -0.042
C6 -0.414 2.708 1.017
C7 -2.929 0.883 -1.595
C8 2.677 -2.794 0.037
C9 -1.171 -1.288 -0.458
C10 1.272 -0.808 0.527
H11 -0.258 0.227 -0.145
H12 -0.168 -0.550 -0.161
H13 -0.934 -0.237 0.327
H14 -0.495 -0.089 0.221
H15 -0.136 0.407 -0.032
H16 0.397 -0.805 -0.121
H17 0.850 -0.086 0.561
H18 -0.019 0.429 0.391
H19 -0.340 0.798 -0.193
H20 -0.096 0.244 0.025

Positions:
C1 2.265 1.530 3.011
C2 1.188 1.400 2.286
C3 0.065 1.221 1.562
C4 0.050 1.420 0.099
C5 -0.376 0.126 -0.609
C6 -1.500 0.035 -1.410
C7 -1.850 -1.125 -2.027
C8 -1.101 -2.217 -1.898
C9 0.115 -2.154 -1.153
C10 0.424 -0.985 -0.506
H11 2.940 0.697 3.217
H12 2.541 2.513 3.423
H13 -0.804 0.927 2.086
H14 1.049 1.723 -0.263
H15 -0.668 2.177 -0.181
H16 -2.131 0.947 -1.487
H17 -2.776 -1.135 -2.646
H18 -1.335 -3.142 -2.441
H19 0.722 -3.070 -1.024
H20 1.328 -0.975 0.094